Distorted molecules: calculated forces (eV/Å, ±0.009) and positions (Å); atoms in the order of the SMILES, hydrogens last

**C=C[C@@H](COC)OC/C=C/CF**

Energy above the relaxed shape: 6.555 eV

| atom | Fx (eV/Å) | Fy (eV/Å) | Fz (eV/Å) | x (Å) | y (Å) | z (Å) |
| --- | --- | --- | --- | --- | --- | --- |
| C1 | 1.292 | -3.427 | -2.246 | 2.275 | 0.344 | -1.395 |
| C2 | -1.197 | 4.128 | 0.277 | 1.424 | -0.640 | -1.007 |
| C3 | 8.692 | -4.701 | 3.279 | 0.328 | -0.383 | 0.002 |
| C4 | -0.410 | -1.691 | 0.484 | 0.607 | -1.560 | 1.056 |
| O5 | -1.557 | -3.293 | -0.016 | 0.229 | -2.749 | 0.454 |
| C6 | 6.788 | 0.461 | -7.898 | 0.305 | -3.971 | 1.322 |
| O7 | -2.043 | 5.857 | 2.051 | 0.650 | 0.587 | 0.843 |
| C8 | 10.107 | 10.738 | -3.543 | -0.625 | 1.209 | 1.356 |
| C9 | -1.703 | -4.442 | 13.396 | -1.336 | 2.085 | 0.272 |
| C10 | -2.282 | 3.671 | -9.315 | -0.883 | 2.327 | -0.803 |
| C11 | 4.726 | 3.039 | -5.377 | -1.921 | 2.972 | -1.719 |
| F12 | -1.295 | -0.548 | 1.294 | -3.009 | 3.578 | -1.259 |
| H13 | -1.485 | 1.482 | 2.505 | 3.000 | -0.015 | -2.303 |
| H14 | -0.014 | 0.358 | -0.185 | 2.384 | 1.257 | -0.846 |
| H15 | 0.338 | -2.053 | -1.448 | 1.281 | -1.569 | -1.414 |
| H16 | -6.407 | -0.303 | -2.428 | -0.586 | -0.483 | -0.246 |
| H17 | -1.726 | 1.443 | 0.369 | 1.741 | -1.747 | 1.253 |
| H18 | 1.709 | 0.261 | -1.193 | -0.095 | -1.428 | 1.986 |
| H19 | -0.508 | 0.995 | 0.288 | 0.093 | -4.891 | 0.740 |
| H20 | -4.007 | 0.862 | 6.527 | -0.117 | -3.869 | 2.155 |
| H21 | -1.535 | -0.036 | 0.075 | 1.444 | -4.058 | 1.517 |
| H22 | -7.098 | -8.495 | 4.784 | -1.147 | 0.600 | 1.745 |
| H23 | -1.192 | -1.750 | -2.864 | -0.212 | 1.921 | 2.333 |
| H24 | -0.660 | 0.573 | -0.667 | -2.252 | 2.388 | 0.739 |
| H25 | 3.039 | -1.152 | -1.248 | -0.109 | 1.954 | -1.317 |
| H26 | -1.022 | -2.040 | 1.403 | -1.325 | 3.914 | -2.288 |
| H27 | -0.551 | 0.063 | 1.697 | -2.075 | 2.385 | -2.687 |

**C/C=C\[C@@H](O)[S@](C)=O**

Energy above the relaxed shape: 0.373 eV

| atom | Fx (eV/Å) | Fy (eV/Å) | Fz (eV/Å) | x (Å) | y (Å) | z (Å) |
| --- | --- | --- | --- | --- | --- | --- |
| C1 | 0.006 | -0.020 | 0.001 | -0.984 | 2.395 | -0.112 |
| C2 | -0.003 | 0.017 | -0.001 | -1.555 | 1.075 | 0.300 |
| C3 | -0.006 | -0.006 | -0.004 | -0.870 | -0.002 | 0.696 |
| C4 | 0.014 | 0.039 | -0.001 | 0.610 | -0.096 | 0.789 |
| O5 | -0.013 | 0.005 | 0.005 | 0.990 | -1.102 | 1.674 |
| S6 | -0.031 | 0.046 | 0.073 | 1.406 | -0.496 | -0.840 |
| C7 | -2.979 | 2.734 | 4.775 | 0.438 | -1.955 | -1.230 |
| O8 | 0.006 | -0.019 | -0.014 | 2.740 | -1.003 | -0.396 |
| H9 | 0.001 | 0.006 | 0.001 | 0.100 | 2.424 | -0.041 |
| H10 | -0.001 | -0.001 | -0.005 | -1.254 | 2.619 | -1.144 |
| H11 | -0.007 | 0.006 | 0.007 | -1.392 | 3.195 | 0.505 |
| H12 | 0.006 | -0.003 | -0.002 | -2.635 | 0.995 | 0.275 |
| H13 | 0.000 | -0.001 | 0.001 | -1.396 | -0.909 | 0.966 |
| H14 | -0.006 | -0.019 | 0.001 | 1.075 | 0.861 | 1.044 |
| H15 | 0.012 | 0.001 | -0.003 | 1.917 | -1.303 | 1.457 |
| H16 | 3.067 | -2.880 | -4.965 | 0.889 | -2.379 | -1.959 |
| H17 | -0.044 | 0.066 | 0.048 | 0.421 | -2.606 | -0.359 |
| H18 | -0.020 | 0.033 | 0.084 | -0.565 | -1.656 | -1.527 |